Bonds broken and formed (computed, isolated molecules, 298.15 K, bond dissociation enthalpies in kcal/mol, ±0.6 kcal/mol):

CN(C)c1cc2ccc(F)cc2o1 + ClCl → Cl + CN(C)c1cc2c(Cl)cc(F)cc2o1; broken H-C in CN(C)c1cc2ccc(F)cc2o1 113.6, Cl-Cl in ClCl 57.8; formed H-Cl in Cl 103.0, C-Cl in CN(C)c1cc2c(Cl)cc(F)cc2o1 97.8; ΔH 171.4 - 200.8 = -29.4 kcal/mol

CN(C)c1ccc2cc(C#N)oc2c1 + O → N#CO + CN(C)c1ccc2ccoc2c1; broken C-C in CN(C)c1ccc2cc(C#N)oc2c1 139.1, O-H in O 118.6; formed C-O in N#CO 117.6, C-H in CN(C)c1ccc2ccoc2c1 119.5; ΔH 257.7 - 237.1 = 20.6 kcal/mol